Enthalpies of isomers of C14H26N2O3, calculated (isolated molecules, 298.15 K, ±0.3 kcal/mol):

isomer: relative enthalpy (kcal/mol)
- C=C[C@@]1([C@@H](O)C2OCCCO2)C[C@@](C)(CN)C[C@H]1N: 2.1
- C=C[C@@]1([C@@H](O)C2OCCCO2)C[C@@](C)(CN)C[C@@H]1N: 2.3
- C=C[C@@]1([C@@H](O)C2OCCCO2)C[C@](C)(CN)C[C@H]1N: 0.0
- C=C[C@@]1([C@H](O)C2OCCCO2)C[C@@](C)(CN)C[C@@H]1N: 4.3